Electron affinities of radicals, calculated (isolated molecules, 298.15 K, machine-learned potential, ±0.02 eV)

| radical | anion | electron affinity (eV) |
| --- | --- | --- |
| NS(=O)(=O)C1C[N]NC1 | NS(=O)(=O)C1C[N-]NC1 | 0.708 |
| CC(C)(F)[CH]C#N | CC(C)(F)[CH-]C#N | 2.023 |
| NS(=O)(=O)[C]1CNNC1 | NS(=O)(=O)[C-]1CNNC1 | 2.121 |
| CS(=O)(=O)[CH]C(O)CN | CS(=O)(=O)[CH-]C(O)CN | 2.227 |
| [CH2]S(=O)(=O)CC(O)CN | [CH2-]S(=O)(=O)CC(O)CN | 2.560 |
| CS(=O)(=O)CC([O])CN | CS(=O)(=O)CC([O-])CN | 2.621 |
| [NH]S(=O)(=O)C1CNNC1 | [NH-]S(=O)(=O)C1CNNC1 | 3.475 |